**Calculated tautomeric equilibria (isolated molecules, 298.15 K, from a machine-learned potential, ±0.011 eV)**

tautomer A,tautomer B,ΔH (A to B) (eV),ΔG (A to B) (eV),B at equilibrium (%)
N=CCCN,NC=CCN,0.033,0.034,21